# Computed electron affinities of radicals (gas phase, 298.15 K, ±1.9 kJ/mol)

radical: anion, electron affinity (kJ/mol)
C1CC2C[N]C2CS1: C1CC2C[N-]C2CS1, 90.4
CC1S[N]CC1C#N: CC1S[N-]CC1C#N, 128.1
CC1SNC[C]1C#N: CC1SNC[C-]1C#N, 189.8
[CH2]S(=O)CC(N)C#N: [CH2-]S(=O)CC(N)C#N, 229.0
CS(=O)[CH]C(N)C#N: CS(=O)[CH-]C(N)C#N, 229.2
CS(=O)C[C](N)C#N: CS(=O)C[C-](N)C#N, 141.8
CS(=O)CC([NH])C#N: CS(=O)CC([NH-])C#N, 200.2
Cc1cc([NH])[nH]n1: Cc1cc([NH-])[nH]n1, 150.7